Calculated reaction enthalpies from bond strengths (gas phase, 298.15 K, bond dissociation enthalpies in kcal/mol, from a machine-learned potential, ±0.5 kcal/mol):

CN(C)c1nc(C(=O)O)co1 + hydrogen bromide (Br) -> O=C(O)c1coc(Br)n1 + dimethylamine (CNC): ΔH 19.5 kcal/mol
  broken: C-N in CN(C)c1nc(C(=O)O)co1 110.6, Br-H in hydrogen bromide (Br) 87.2
  formed: C-Br in O=C(O)c1coc(Br)n1 84.5, N-H in dimethylamine (CNC) 93.8